## Isomers (calculated, gas phase, 298.15 K, from a machine-learned potential, ±0.3 kcal/mol)

### C10H14O3

isomer	ΔH relative to the lowest isomer listed (kcal/mol)
C=C(C)[C@H]1CC[C@H](C(=O)OC)C1=O	0.0
C=C(C)[C@H]1CC[C@@H](C(=O)OC)C1=O	0.0

### C7H11NO2

isomer	ΔH relative to the lowest isomer listed (kcal/mol)
C=NOC(=O)CC1CCC1	36.3
COCCC(=O)CCC#N	0.0